Distorted molecules, calculated forces (eV/Å, ±0.009) and positions (Å). Atoms in the order of the SMILES, hydrogens last

N#CC[C@](N)(C#N)CCc1ccccc1

Energy above the relaxed shape: 0.76 eV

28
forces, positions
N -1.34 1.42 -0.96 2.10 -3.07 1.88
C 1.22 -1.74 0.95 1.33 -2.36 1.35
C 4.40 3.85 0.10 0.32 -1.59 0.62
C -1.46 -2.78 -0.94 0.68 -1.46 -0.87
N -1.12 1.37 0.94 0.76 -2.89 -1.37
C 2.67 1.38 -0.06 1.93 -0.79 -1.10
N -1.57 -0.77 0.21 2.96 -0.26 -1.28
C 1.24 2.26 1.96 -0.44 -0.81 -1.70
C -0.72 -0.14 -1.20 -0.38 0.76 -1.62
C -2.54 -1.53 0.26 -0.58 1.39 -0.28
C 1.92 0.54 -1.01 -1.85 1.23 0.39
C -2.59 -0.77 -0.05 -2.00 1.71 1.66
C 1.63 0.98 1.76 -1.00 2.33 2.32
C 0.12 1.06 0.72 0.25 2.42 1.71
C 0.88 0.69 1.32 0.43 1.97 0.41
H -3.62 -1.62 0.35 -0.59 -1.98 0.74
H -0.35 -1.34 -0.38 0.36 -0.54 1.06
H 0.35 0.02 -0.75 0.92 -2.93 -2.35
H 0.73 -0.42 0.26 1.43 -3.42 -0.87
H -0.85 -0.60 0.24 -1.38 -1.12 -1.33
H 0.10 -0.55 -1.36 -0.31 -1.06 -2.71
H -0.08 -0.12 -0.08 0.56 1.12 -2.04
H 0.50 0.08 0.33 -1.20 1.08 -2.30
H -0.52 -0.37 -0.27 -2.66 0.79 -0.14
H 0.53 0.10 -0.20 -2.99 1.60 2.13
H 0.21 -0.42 -1.02 -1.16 2.73 3.35
H -0.49 -0.66 -0.59 1.05 2.97 2.26
H 0.73 0.05 -0.51 1.40 2.06 -0.02

N[C@](O)([SiH3])C[C@@H]1CO1

Energy above the relaxed shape: 2.30 eV

19
forces, positions
N -4.59 -0.11 2.33 -1.10 2.02 -0.54
C -0.83 -0.16 -2.75 -0.79 0.67 -0.07
O 3.36 -0.55 2.77 -1.64 -0.37 -0.92
Si -3.21 0.84 -1.61 -1.11 0.56 1.80
C 0.05 5.04 -2.05 0.68 0.38 -0.46
C 4.67 -1.50 3.21 1.16 -0.84 0.02
C -1.33 -0.73 -1.34 2.09 -1.71 -0.74
O 0.48 -2.14 -0.03 0.61 -1.96 -0.47
H 4.40 -0.64 -0.30 -2.28 2.18 -0.43
H 0.30 -0.08 -1.46 -0.94 2.09 -1.51
H -2.36 1.58 -1.18 -1.00 -1.17 -0.72
H 1.92 -0.56 0.02 -2.63 1.09 1.97
H 0.14 -1.24 0.62 -1.05 -0.82 2.11
H 0.87 0.73 0.82 -0.15 1.35 2.45
H -0.92 -1.90 -0.51 1.30 1.31 -0.10
H -0.91 0.54 1.34 0.85 0.32 -1.60
H -1.59 0.04 -0.26 1.63 -0.87 1.05
H 0.38 -0.05 0.73 2.16 -1.54 -1.83
H -0.83 0.86 -0.37 2.77 -2.44 -0.25

CC(=O)N/C=C/CCCl

Energy above the relaxed shape: 1.04 eV

19
forces, positions
C 0.80 -0.77 -0.83 0.62 1.69 -3.28
C -2.83 1.76 1.10 0.10 1.71 -1.89
O 2.34 -1.67 -1.49 -0.72 2.56 -1.43
N 2.28 -3.61 -0.03 0.46 0.66 -1.14
C -0.38 -1.34 0.54 0.05 0.48 0.19
C 0.88 0.31 0.58 0.31 -0.63 0.91
C -6.02 0.61 -3.30 -0.07 -0.82 2.37
C 3.14 1.16 -2.94 -1.05 -2.04 2.61
Cl -0.24 -0.30 0.28 -0.09 -3.51 2.20
H -1.41 0.56 0.22 1.55 1.04 -3.43
H 0.53 -0.08 0.46 -0.19 1.42 -3.99
H 0.14 0.85 -0.19 0.92 2.68 -3.55
H -1.64 2.86 0.88 1.04 -0.20 -1.53
H 0.00 0.37 0.06 -0.61 1.24 0.55
H -0.08 0.03 -0.59 1.00 -1.40 0.58
H 0.17 -0.12 0.27 -0.68 0.07 2.61
H 3.93 -0.35 2.85 0.67 -0.86 3.01
H -0.77 0.03 -0.21 -1.83 -2.01 1.89
H -0.83 -0.28 2.33 -1.35 -2.09 3.59

CC(=O)/C(Cc1ccncc1)=N/O

Energy above the relaxed shape: 0.27 eV

23
forces, positions
C -0.66 -0.23 -0.68 2.25 0.99 -2.37
C 0.58 -1.12 0.74 0.96 0.29 -2.00
O -0.07 0.39 -0.21 -0.07 0.33 -2.62
C -0.21 0.78 -0.34 1.03 -0.63 -0.78
C -0.38 -0.14 -1.03 -0.23 -1.32 -0.34
C -0.29 0.81 0.24 -1.05 -0.44 0.58
C 1.87 -2.52 -0.15 -1.95 0.55 0.07
C -1.60 2.07 1.36 -2.63 1.29 0.96
N 0.50 -1.14 -0.80 -2.51 1.25 2.31
C -1.05 1.60 0.36 -1.67 0.30 2.76
C -0.01 -0.09 -1.51 -0.92 -0.53 1.98
N -0.42 0.48 -0.87 2.17 -0.66 -0.18
O 0.16 -0.71 0.98 2.11 -1.41 0.95
H -0.06 0.26 0.13 3.01 0.23 -2.59
H 0.05 0.02 -0.30 2.04 1.60 -3.24
H 0.35 0.18 0.60 2.57 1.63 -1.58
H 0.60 0.09 1.13 -0.82 -1.53 -1.28
H -0.09 0.00 -0.18 0.03 -2.24 0.18
H -0.21 0.25 -0.25 -2.06 0.61 -0.99
H 0.42 -0.35 0.14 -3.36 2.04 0.60
H 0.18 -0.17 0.47 -1.60 0.27 3.83
H 0.28 -0.46 0.12 -0.22 -1.21 2.43
H 0.06 0.00 0.05 3.01 -1.40 1.28

CC/C=C/[N+](=O)[O-]

Energy above the relaxed shape: 0.57 eV

14
forces, positions
C -2.64 8.18 4.44 1.32 -1.28 -0.84
C 0.69 -0.88 -0.55 -0.23 -1.23 -0.57
C 0.46 0.00 -0.07 -0.82 -0.04 0.11
C 0.00 0.02 0.02 -0.13 1.01 0.52
N 0.02 0.03 0.00 -0.80 2.13 1.18
O 0.02 -0.01 -0.01 -2.01 2.08 1.35
O -0.02 -0.02 0.00 -0.08 3.06 1.51
H 1.92 -5.17 -2.84 1.62 -2.08 -1.28
H 0.01 -1.38 0.21 1.55 -0.32 -1.40
H -0.22 -0.70 -1.20 1.81 -1.09 0.17
H -0.12 0.00 0.04 -0.74 -1.36 -1.53
H -0.14 0.01 0.01 -0.49 -2.12 0.02
H 0.02 -0.06 -0.03 -1.89 -0.03 0.28
H 0.01 0.00 -0.01 0.93 1.18 0.44

C=C[C@H](CF)OC/C=C/C(=C)C

Energy above the relaxed shape: 4.58 eV

27
forces, positions
C 1.76 -2.70 -2.90 -0.83 -0.43 3.42
C -2.40 -0.57 -5.46 -1.57 -0.06 2.46
C 1.83 -2.11 -1.24 -1.52 -0.68 1.05
C -1.31 1.21 1.42 -2.78 -1.45 0.67
F 0.27 -0.01 -0.54 -2.81 -1.82 -0.64
O -1.30 2.76 0.52 -0.44 -1.82 0.99
C -1.79 1.93 -2.61 0.32 -1.74 -0.19
C 0.06 1.45 0.39 1.09 -0.45 -0.53
C 2.55 -5.63 9.32 0.84 0.36 -1.71
C 4.03 8.31 -5.53 1.52 1.46 -1.84
C 0.87 -5.43 7.19 1.27 2.25 -3.09
C -5.97 6.59 -2.72 2.67 1.90 -0.90
H 1.09 -0.66 0.25 -0.14 -1.19 3.19
H -0.31 2.53 6.02 -0.91 0.02 4.26
H -0.51 1.32 0.92 -2.45 0.52 2.43
H -0.33 -0.77 1.57 -1.27 0.04 0.19
H 0.63 -0.68 0.22 -2.93 -2.32 1.29
H 0.57 0.29 -0.47 -3.71 -0.88 0.90
H 0.65 0.26 1.02 -0.34 -1.97 -1.10
H 1.79 -1.98 0.25 0.98 -2.52 -0.13
H -1.48 -0.64 -2.01 1.83 -0.10 0.33
H -4.75 -2.02 -4.37 0.15 -0.05 -2.22
H -2.47 -0.73 -2.52 0.54 1.79 -3.61
H 2.06 4.05 -1.16 1.75 3.09 -3.22
H 0.39 -0.32 0.97 2.14 2.25 -0.03
H 4.93 -5.16 1.36 3.37 1.28 -0.78
H -0.86 -1.29 0.13 3.18 2.85 -1.28

C#C[C@H](O)/C=C\C(=O)C#CC

Energy above the relaxed shape: 3.59 eV

19
forces, positions
C 0.00 0.09 -0.07 1.87 -2.19 -3.89
C -1.45 0.17 3.53 1.21 -1.92 -2.95
C -4.76 1.21 -7.47 0.51 -1.57 -1.67
O 5.84 -1.57 -10.24 -0.85 -2.26 -1.71
C -2.48 -4.39 9.59 0.22 -0.05 -1.77
C 2.41 3.46 -4.53 -0.28 0.56 -0.61
C -0.11 -4.26 -0.56 -0.51 -0.02 0.69
O 0.05 2.29 -0.34 -0.62 -1.29 0.81
C 0.56 6.94 6.84 -0.58 0.73 1.85
C -0.60 -8.07 -9.35 -0.50 1.64 2.81
C -1.15 4.90 2.92 -0.56 2.44 3.89
H 1.27 -0.47 -1.92 2.46 -2.34 -4.70
H 2.68 -1.51 4.36 0.99 -1.80 -0.85
H -3.92 2.21 10.71 -1.09 -2.07 -0.94
H 1.63 3.53 -5.49 0.51 0.33 -2.59
H -1.13 -2.30 1.23 -0.12 1.73 -0.79
H 0.40 0.25 0.37 0.14 2.11 4.64
H -0.31 -2.62 0.99 -0.37 3.59 3.58
H 1.05 0.14 -0.55 -1.58 2.39 4.38

CC(C)[C@H]1O[C@H]1c1cccs1

Energy above the relaxed shape: 0.22 eV

23
forces, positions
C -0.94 0.54 -1.84 2.15 -1.73 0.51
C 0.38 -0.43 0.80 1.22 -0.65 -0.13
C -0.13 0.41 0.74 2.00 0.25 -1.08
C -0.34 -0.93 0.15 0.08 -1.29 -0.85
O 0.77 0.79 -0.87 -0.98 -1.90 -0.01
C 0.28 -0.68 0.52 -1.29 -0.76 -0.85
C -0.07 0.20 -0.72 -1.64 0.46 -0.10
C -0.12 0.09 0.83 -1.76 0.63 1.24
C -0.21 1.56 -0.21 -2.13 1.95 1.59
C 0.64 -3.09 1.08 -2.26 2.81 0.49
S -0.03 -0.07 0.02 -1.95 1.93 -0.95
H -0.04 -0.13 0.24 2.58 -2.34 -0.29
H 0.85 0.45 0.66 2.94 -1.25 1.01
H -0.26 -0.51 0.44 1.58 -2.34 1.18
H 0.00 0.23 -0.03 0.81 -0.08 0.69
H -0.05 0.01 -0.19 1.35 1.03 -1.47
H 0.27 -0.14 -0.46 2.39 -0.34 -1.90
H -0.14 -0.27 -0.19 2.82 0.75 -0.56
H -0.27 0.25 0.29 0.38 -1.94 -1.69
H -0.19 0.14 -0.24 -1.91 -1.02 -1.68
H -0.04 0.14 -0.43 -1.61 -0.16 1.98
H 0.05 -0.25 -0.62 -2.28 2.30 2.62
H -0.42 1.67 0.02 -2.55 3.80 0.45